Proton affinities, computed (gas phase, 298.15 K, machine-learned potential, ±2 kJ/mol)

COC(=O)CC(O)(O)c1ccc([N+](=O)[O-])cc1:

ion formed,atom,proton affinity (kJ/mol)
COC(=[OH+])CC(O)(O)c1ccc([N+](=O)[O-])cc1,O,848
C[OH+]C(=O)CC(O)(O)c1ccc([N+](=O)[O-])cc1,O,780

ClC=COc1ccccc1:

ion formed,atom,proton affinity (kJ/mol)
ClC=C[OH+]c1ccccc1,O,767

NNc1cc(CC2NC(C(F)(F)F)CS2)c(C(N)O)cc1NO:

ion formed,atom,proton affinity (kJ/mol)
NNc1cc(CC2[NH2+]C(C(F)(F)F)CS2)c(C(N)O)cc1NO,N,978
NNc1cc(CC2NC(C(F)(F)F)CS2)c(C([NH3+])O)cc1NO,N,975
NNc1cc(CC2NC(C(F)(F)F)CS2)c(C(N)O)cc1[NH2+]O,N,943
N[NH2+]c1cc(CC2NC(C(F)(F)F)CS2)c(C(N)O)cc1NO,N,916
NC(O)c1cc(NO)c(N[NH3+])cc1CC1NC(C(F)(F)F)CS1,N,913

Nc1ccc(C2CCCC2=O)cc1:

ion formed,atom,proton affinity (kJ/mol)
[NH3+]c1ccc(C2CCCC2=O)cc1,N,895
Nc1ccc(C2CCCC2=[OH+])cc1,O,878

C=CCCCC(N)=O:

ion formed,atom,proton affinity (kJ/mol)
C=CCCCC(N)=[OH+],O,891

O=C(O)CC(=O)NO:

ion formed,atom,proton affinity (kJ/mol)
O=C(O)CC(=[OH+])NO,O,865